**Computed conformers (isolated molecules, atoms numbered as in the SMILES, hydrogens last, ±0.1 kcal/mol)**

COC(=O)[C@@H]1C[C@@](Cl)([Si](C)(C)CC(=O)Nc2ccccc2)[C@@H](F)N1

| conformer | shape | energy above the lowest (kcal/mol) |
| --- | --- | --- |
| 1 | C1-O2-C3-O4 -1°; O2-C3-C5-C6 -51°; C6-C7-Si9-C10 -177°; C7-Si9-C12-C13 -51°; Si9-C12-C13-O14 -78° | 0.00 |
| 2 | C1-O2-C3-O4 -1°; O2-C3-C5-C6 -51°; C6-C7-Si9-C10 48°; C7-Si9-C12-C13 159°; Si9-C12-C13-O14 68° | 4.43 |
| 3 | C1-O2-C3-O4 -1°; O2-C3-C5-C6 -51°; C6-C7-Si9-C10 44°; C7-Si9-C12-C13 166°; Si9-C12-C13-O14 70° | 4.68 |
| 4 | C1-O2-C3-O4 -1°; O2-C3-C5-C6 -51°; C6-C7-Si9-C10 166°; C7-Si9-C12-C13 166°; Si9-C12-C13-O14 64° | 4.68 |
| 5 | C1-O2-C3-O4 2°; O2-C3-C5-C6 137°; C6-C7-Si9-C10 45°; C7-Si9-C12-C13 180°; Si9-C12-C13-O14 -82° | 5.63 |

COC(=O)[C@@H]1C[C@](Cl)([Si](C)(C)CC(=O)Nc2ccccc2)[C@H](F)N1

| conformer | shape | energy above the lowest (kcal/mol) |
| --- | --- | --- |
| 1 | C1-O2-C3-O4 -1°; O2-C3-C5-C6 -47°; C6-C7-Si9-C10 54°; C7-Si9-C12-C13 54°; Si9-C12-C13-O14 79° | 0.00 |
| 2 | C1-O2-C3-O4 2°; O2-C3-C5-C6 165°; C6-C7-Si9-C10 -171°; C7-Si9-C12-C13 -127°; Si9-C12-C13-O14 -88° | 3.40 |
| 3 | C1-O2-C3-O4 3°; O2-C3-C5-C6 -176°; C6-C7-Si9-C10 71°; C7-Si9-C12-C13 -151°; Si9-C12-C13-O14 -75° | 4.77 |
| 4 | C1-O2-C3-O4 3°; O2-C3-C5-C6 -178°; C6-C7-Si9-C10 79°; C7-Si9-C12-C13 -47°; Si9-C12-C13-O14 96° | 5.09 |
| 5 | C1-O2-C3-O4 2°; O2-C3-C5-C6 160°; C6-C7-Si9-C10 69°; C7-Si9-C12-C13 -148°; Si9-C12-C13-O14 -74° | 5.36 |

COC(=O)[C@H]1C[C@@H](Cl)C1

| conformer | shape | energy above the lowest (kcal/mol) |
| --- | --- | --- |
| 1 | C1-O2-C3-O4 0°; O2-C3-C5-C6 129° | 0.00 |
| 2 | C1-O2-C3-O4 0°; O2-C3-C5-C6 140° | 0.01 |
| 3 | C1-O2-C3-O4 -1°; O2-C3-C5-C6 159° | 0.07 |
| 4 | C1-O2-C3-O4 0°; O2-C3-C5-C6 48° | 2.49 |

COC(=O)[C@@H]1C[C@@H]2[C@@H](CN[C@@H]2OC)[C@H](Cl)C1

| conformer | shape | energy above the lowest (kcal/mol) |
| --- | --- | --- |
| 1 | C1-O2-C3-O4 -1°; O2-C3-C5-C6 -76°; N10-C11-O12-C13 65°; C3 on C5 equatorial; C11 on C7 axial; C9 on C8 equatorial; Cl15 on C14 equatorial | 0.00 |
| 2 | C1-O2-C3-O4 0°; O2-C3-C5-C6 70°; N10-C11-O12-C13 65°; C3 on C5 equatorial; C11 on C7 axial; C9 on C8 equatorial; Cl15 on C14 equatorial | 0.78 |
| 3 | C1-O2-C3-O4 -1°; O2-C3-C5-C6 -81°; N10-C11-O12-C13 72°; C3 on C5 equatorial; C11 on C7 axial; C9 on C8 equatorial; Cl15 on C14 equatorial | 0.81 |
| 4 | C1-O2-C3-O4 0°; O2-C3-C5-C6 80°; N10-C11-O12-C13 73°; C3 on C5 equatorial; C11 on C7 axial; C9 on C8 equatorial; Cl15 on C14 equatorial | 1.48 |
| 5 | C1-O2-C3-O4 0°; O2-C3-C5-C6 60°; N10-C11-O12-C13 71°; C3 on C5 equatorial; C11 on C7 axial; C9 on C8 equatorial; Cl15 on C14 equatorial | 1.49 |

COC(=O)[C@@H]1C[C@@H](N(C)C)[C@H](F)N(B(O)O)C1

| conformer | shape | energy above the lowest (kcal/mol) |
| --- | --- | --- |
| 1 | C1-O2-C3-O4 1°; O2-C3-C5-C6 -172°; C6-C7-N8-C9 -81°; C11-N13-B14-O15 175°; N13-B14-O15-H32 177° | 0.00 |
| 2 | C1-O2-C3-O4 0°; O2-C3-C5-C6 35°; C6-C7-N8-C9 178°; C11-N13-B14-O15 175°; N13-B14-O15-H32 177° | 1.51 |
| 3 | C1-O2-C3-O4 -1°; O2-C3-C5-C6 -78°; C6-C7-N8-C9 178°; C11-N13-B14-O15 -179°; N13-B14-O15-H32 3° | 1.86 |
| 4 | C1-O2-C3-O4 0°; O2-C3-C5-C6 74°; C6-C7-N8-C9 54°; C11-N13-B14-O15 8°; N13-B14-O15-H32 -179°; C3 on C5 equatorial; N8 on C7 axial; F12 on C11 axial; B14 on N13 equatorial | 2.21 |
| 5 | C1-O2-C3-O4 0°; O2-C3-C5-C6 54°; C6-C7-N8-C9 47°; C11-N13-B14-O15 -178°; N13-B14-O15-H32 -178° | 3.26 |

COC(=O)[C@@H]1C[C@H](N(C)C)[C@@H](F)N(B(O)O)C1

| conformer | shape | energy above the lowest (kcal/mol) |
| --- | --- | --- |
| 1 | C1-O2-C3-O4 1°; O2-C3-C5-C6 -171°; C6-C7-N8-C9 165°; C11-N13-B14-O15 177°; N13-B14-O15-H32 178° | 0.00 |
| 2 | C1-O2-C3-O4 -176°; O2-C3-C5-C6 -154°; C6-C7-N8-C9 -77°; C11-N13-B14-O15 -18°; N13-B14-O15-H32 -3°; C3 on C5 equatorial; N8 on C7 equatorial; F12 on C11 equatorial; B14 on N13 axial | 4.64 |
| 3 | C1-O2-C3-O4 0°; O2-C3-C5-C6 69°; C6-C7-N8-C9 153°; C11-N13-B14-O15 171°; N13-B14-O15-H32 180°; C3 on C5 equatorial; N8 on C7 equatorial; F12 on C11 equatorial; B14 on N13 axial | 4.89 |
| 4 | C1-O2-C3-O4 0°; O2-C3-C5-C6 67°; C6-C7-N8-C9 36°; C11-N13-B14-O15 -7°; N13-B14-O15-H32 -176°; C3 on C5 equatorial; N8 on C7 equatorial; F12 on C11 equatorial; B14 on N13 axial | 6.03 |
| 5 | C1-O2-C3-O4 0°; O2-C3-C5-C6 67°; C6-C7-N8-C9 -56°; C11-N13-B14-O15 -1°; N13-B14-O15-H32 -176°; C3 on C5 equatorial; N8 on C7 equatorial; F12 on C11 equatorial; B14 on N13 axial | 6.32 |